Isomers (computed, gas phase, 298.15 K)

C15H26NOP (±0.8 kcal/mol)

{"isomer": "CCc1cc(CO)c(C)nc1[P@](C)CC(C)(C)C", "relative_enthalpy_kcal_per_mol": 0.0}
{"isomer": "CCc1cnc(C(C)(C)C)c([P@](C)CC)c1CO", "relative_enthalpy_kcal_per_mol": 15.4}
{"isomer": "CCC(C)(C)c1c(O)cc(N(C)C)cc1P(C)C", "relative_enthalpy_kcal_per_mol": 20.9}

C12H16N2 (±0.2 kcal/mol)

{"isomer": "CN(C)[C@H]1C[C@H]1/C=C/c1cccnc1", "relative_enthalpy_kcal_per_mol": 0.0}
{"isomer": "CN(C)[C@H]1C[C@@H]1/C=C/c1cccnc1", "relative_enthalpy_kcal_per_mol": 1.3}
{"isomer": "CN(C)[C@H]1C[C@@H]1/C=C\\c1cccnc1", "relative_enthalpy_kcal_per_mol": 1.8}
{"isomer": "CN(C)[C@H]1C[C@H]1/C=C\\c1cccnc1", "relative_enthalpy_kcal_per_mol": 1.9}

C11H13N (±0.2 kcal/mol)

{"isomer": "N/C=C\\C=C\\Cc1ccccc1", "relative_enthalpy_kcal_per_mol": 0.0}
{"isomer": "N/C=C/C=C/Cc1ccccc1", "relative_enthalpy_kcal_per_mol": 0.1}
{"isomer": "N/C=C/C=C\\Cc1ccccc1", "relative_enthalpy_kcal_per_mol": 0.8}
{"isomer": "N/C=C\\C=C/Cc1ccccc1", "relative_enthalpy_kcal_per_mol": 1.1}

C15H11N3O3S (±0.9 kcal/mol)

{"isomer": "COC(=O)c1ncnc2sc(C(=O)c3ccccc3N)cc12", "relative_enthalpy_kcal_per_mol": 0.0}
{"isomer": "N#Cc1cc(S(=O)(=O)[C@H]2Cc3cncnc32)cc2c1CCO2", "relative_enthalpy_kcal_per_mol": 59.3}
{"isomer": "C#CC[C@H](Oc1ccoc1)c1nc2ncc(/C=N/O)cc2s1", "relative_enthalpy_kcal_per_mol": 109.4}

C6H8O2 (±0.18 kcal/mol)

{"isomer": "C=C(C=O)/C=C/CO", "relative_enthalpy_kcal_per_mol": 0.0}
{"isomer": "C=C(C=O)/C=C\\CO", "relative_enthalpy_kcal_per_mol": 0.9}

C6H9NO4 (±0.5 kcal/mol)

{"isomer": "CC(=O)N[C@H]1C[C@@H](O)C(=O)O1", "relative_enthalpy_kcal_per_mol": 0.0}
{"isomer": "O=C(O)C/C=N/CCC(=O)O", "relative_enthalpy_kcal_per_mol": 0.2}
{"isomer": "CC(=O)NCOC(=O)CC=O", "relative_enthalpy_kcal_per_mol": 6.8}
{"isomer": "COC(=O)CNC(=O)CC=O", "relative_enthalpy_kcal_per_mol": 11.0}
{"isomer": "CC(=O)N[C@H]1O[C@H]1OC(C)=O", "relative_enthalpy_kcal_per_mol": 23.2}
{"isomer": "COC/C=C/[C@H](C=O)[N+](=O)[O-]", "relative_enthalpy_kcal_per_mol": 115.9}